## Reaction energies (calculated, gas phase, 298.15 K, from a machine-learned potential, ±3 kJ/mol)

| reaction | type | ΔH (kJ/mol) | ΔG (kJ/mol) |
| --- | --- | --- | --- |
| N#CC1CCC(O)C(=O)C1 = N#CC1CC=CC(=O)C1 + water, O | reverse of the addition of water to the C=C bond | 38 | -11 |
| N#CC1CC(=O)CC(O)C1 = N#CC1CC=CC(=O)C1 + water, O | reverse of the addition of water to the C=C bond | 34 | -14 |
| NS(=O)(=O)CS(=O)(=O)CCl + hydrogen chloride, Cl = CS(=O)(=O)CS(N)(=O)=O + chlorine, ClCl | reverse of the chlorination of a saturated carbon | 90 | 88 |
| CS(=O)(=O)C(Cl)S(N)(=O)=O + hydrogen chloride, Cl = CS(=O)(=O)CS(N)(=O)=O + chlorine, ClCl | reverse of the chlorination of a saturated carbon | 88 | 85 |
| CSCC1(C)CC=CCC1 = C=C(C)CSC + 1,3-butadiene, C=CC=C | reverse of the Diels-Alder reaction with 1,3-butadiene | 156 | 92 |
| CSCC(C)CO = C=C(C)CSC + water, O | reverse of the addition of water to the C=C bond | 28 | -22 |
| CN(C)C1NN=NC1Cl + hydrogen chloride, Cl = CN(C)C1CN=NN1 + chlorine, ClCl | reverse of the chlorination of a saturated carbon | 108 | 109 |
| CN(C)C1(Cl)CN=NN1 + hydrogen chloride, Cl = CN(C)C1CN=NN1 + chlorine, ClCl | reverse of the chlorination of a saturated carbon | 141 | 140 |